Calculated bond dissociation enthalpies (gas phase, 298.15 K, machine-learned potential, ±2 kJ/mol)

**NC(O)(CS)c1ccncc1**

bond	radicals formed	bond dissociation enthalpy (kJ/mol)
C-C	N[C](O)c1ccncc1 + [CH2]S	286
C-N	amino radical, [NH2] + O[C](CS)c1ccncc1	320
C-S	[CH2]C(N)(O)c1ccncc1 + sulfanyl radical, [SH]	324
C-O	N[C](CS)c1ccncc1 + hydroxyl radical, [OH]	352
S-H	NC(O)(C[S])c1ccncc1 + hydrogen atom, [H]	363
C-H	NC(O)([CH]S)c1ccncc1 + hydrogen atom, [H]	400
C-C	N[C](O)CS + [c]1ccncc1	403
N-H	[NH]C(O)(CS)c1ccncc1 + hydrogen atom, [H]	429
O-H	NC([O])(CS)c1ccncc1 + hydrogen atom, [H]	442
C-H	NC(O)(CS)c1c[c]ncc1 + hydrogen atom, [H]	448
C-H	NC(O)(CS)c1[c]cncc1 + hydrogen atom, [H]	473

**Oc1ccnc(Cc2ccccc2)c1**

bond	radicals formed	bond dissociation enthalpy (kJ/mol)
C-H	Oc1ccnc([CH]c2ccccc2)c1 + hydrogen atom, [H]	344
C-C	Oc1c[c]ncc1 + benzyl radical, [CH2]c1ccccc1	366
C-C	[CH2]c1cc(O)ccn1 + phenyl radical, [c]1ccccc1	387
O-H	[O]c1ccnc(Cc2ccccc2)c1 + hydrogen atom, [H]	395
C-H	Oc1c[c]nc(Cc2ccccc2)c1 + hydrogen atom, [H]	449
C-H	Oc1ccnc(Cc2[c]cccc2)c1 + hydrogen atom, [H]	470
C-H	Oc1ccnc(Cc2c[c]ccc2)c1 + hydrogen atom, [H]	470
C-O	hydroxyl radical, [OH] + [c]1ccnc(Cc2ccccc2)c1	471
C-H	Oc1ccnc(Cc2cc[c]cc2)c1 + hydrogen atom, [H]	472
C-H	Oc1[c]c(Cc2ccccc2)ncc1 + hydrogen atom, [H]	475
C-H	Oc1[c]cnc(Cc2ccccc2)c1 + hydrogen atom, [H]	478

**N#CCC(=C=O)Cc1cccs1**

bond	radicals formed	bond dissociation enthalpy (kJ/mol)
C-C	N#CC[C]=C=O + [CH2]c1cccs1	331
C-H	N#CCC(=C=O)[CH]c1cccs1 + hydrogen atom, [H]	339
C-H	N#C[CH]C(=C=O)Cc1cccs1 + hydrogen atom, [H]	344
C-C	[CH2]C#N + O=C=[C]Cc1cccs1	349
C-C	[CH2]C(=C=O)CC#N + [c]1cccs1	413
C-C	[C]#N + [CH2]C(=C=O)Cc1cccs1	456
C-H	N#CCC(=C=O)Cc1c[c]cs1 + hydrogen atom, [H]	484
C-H	N#CCC(=C=O)Cc1[c]ccs1 + hydrogen atom, [H]	485
C-H	N#CCC(=C=O)Cc1cc[c]s1 + hydrogen atom, [H]	492